Computed isomers (isolated molecules, 298.15 K)

**C8H10OS2 (±0.009 eV)**

isomer: ΔH relative to the lowest isomer listed (eV)
CS[C@H](O)/C=C/c1cccs1: 0.000
CS[C@H](O)/C=C\c1cccs1: 0.119

**C5H9NO3S (±0.02 eV)**

O=CN(CS)CCC(=O)O: 0.000
NCCOC(=S)CC(=O)O: 0.617
C[C@H](CC#N)OS(C)(=O)=O: 0.936
CS(=O)(=O)/C=C\CC(N)=O: 0.955
C=CCS(=O)(=O)NCC=O: 1.869

**C7H11NO3 (±0.02 eV)**

CC(=O)NC[C@H](C=O)CC=O: 0.000
COC(=O)C(=C=O)CN(C)C: 1.073
O=C(O)[C@H](NC1CC1)[C@@H]1CO1: 1.879

**C7H8FNO2 (±0.009 eV)**

O=C1NC(=O)[C@H](C2CC2)[C@H]1F: 0.000
O=C1NC(=O)[C@H](C2CC2)[C@@H]1F: 0.044

**C6H9BO6 (±0.01 eV)**

COC(=O)CC(=O)/C=C(\O)B(O)O: 0.000
COC(=O)CC(=O)/C=C(/O)B(O)O: 0.068

**C7H11FO3S (±0.01 eV)**

C=C[C@H](O/C=C/CF)S(C)(=O)=O: 0.000
C=C[C@H](O/C=C\CF)S(C)(=O)=O: 0.020